Conformers (computed, gas phase, atoms numbered as in the SMILES, hydrogens last, machine-learned potential, ±0.1 kcal/mol)

CCC/C=C\c1cccc(O)c1

{"conformer": "1", "shape": "C1-C2-C3-C4 179°; C2-C3-C4-C5 109°; C4-C5-C6-C7 -41°; C9-C10-O11-H25 -179°", "relative_energy_kcal_per_mol": 0.00}
{"conformer": "2", "shape": "C1-C2-C3-C4 179°; C2-C3-C4-C5 109°; C4-C5-C6-C7 141°; C9-C10-O11-H25 180°", "relative_energy_kcal_per_mol": 0.01}
{"conformer": "3", "shape": "C1-C2-C3-C4 180°; C2-C3-C4-C5 135°; C4-C5-C6-C7 -141°; C9-C10-O11-H25 -179°", "relative_energy_kcal_per_mol": 0.13}
{"conformer": "4", "shape": "C1-C2-C3-C4 -66°; C2-C3-C4-C5 118°; C4-C5-C6-C7 86°; C9-C10-O11-H25 -180°", "relative_energy_kcal_per_mol": 1.20}
{"conformer": "5", "shape": "C1-C2-C3-C4 -177°; C2-C3-C4-C5 -111°; C4-C5-C6-C7 -93°; C9-C10-O11-H25 180°", "relative_energy_kcal_per_mol": 1.40}

CCC/C=C/c1cccc(OC(C)=O)c1

{"conformer": "1", "shape": "C1-C2-C3-C4 -65°; C2-C3-C4-C5 118°; C4-C5-C6-C7 159°; C9-C10-O11-C12 -129°; C10-O11-C12-C13 180°", "relative_energy_kcal_per_mol": 0.00}
{"conformer": "2", "shape": "C1-C2-C3-C4 178°; C2-C3-C4-C5 118°; C4-C5-C6-C7 171°; C9-C10-O11-C12 -65°; C10-O11-C12-C13 179°", "relative_energy_kcal_per_mol": 0.12}

CCC/C=C\c1cccc(S(C)(=O)=O)c1

{"conformer": "1", "shape": "C1-C2-C3-C4 -70°; C2-C3-C4-C5 123°; C4-C5-C6-C7 137°; C9-C10-S11-C12 89°", "relative_energy_kcal_per_mol": 0.00}
{"conformer": "2", "shape": "C1-C2-C3-C4 -179°; C2-C3-C4-C5 -137°; C4-C5-C6-C7 144°; C9-C10-S11-C12 88°", "relative_energy_kcal_per_mol": 0.17}
{"conformer": "3", "shape": "C1-C2-C3-C4 65°; C2-C3-C4-C5 -137°; C4-C5-C6-C7 144°; C9-C10-S11-C12 88°", "relative_energy_kcal_per_mol": 0.22}
{"conformer": "4", "shape": "C1-C2-C3-C4 179°; C2-C3-C4-C5 108°; C4-C5-C6-C7 -40°; C9-C10-S11-C12 89°", "relative_energy_kcal_per_mol": 0.46}
{"conformer": "5", "shape": "C1-C2-C3-C4 178°; C2-C3-C4-C5 130°; C4-C5-C6-C7 42°; C9-C10-S11-C12 89°", "relative_energy_kcal_per_mol": 0.67}

CCC/C=C/c1cccc(SC)c1

{"conformer": "1", "shape": "C1-C2-C3-C4 64°; C2-C3-C4-C5 -121°; C4-C5-C6-C7 163°; C9-C10-S11-C12 177°", "relative_energy_kcal_per_mol": 0.00}
{"conformer": "2", "shape": "C1-C2-C3-C4 178°; C2-C3-C4-C5 117°; C4-C5-C6-C7 -9°; C9-C10-S11-C12 178°", "relative_energy_kcal_per_mol": 0.09}
{"conformer": "3", "shape": "C1-C2-C3-C4 178°; C2-C3-C4-C5 117°; C4-C5-C6-C7 162°; C9-C10-S11-C12 2°", "relative_energy_kcal_per_mol": 0.12}
{"conformer": "4", "shape": "C1-C2-C3-C4 66°; C2-C3-C4-C5 -117°; C4-C5-C6-C7 -159°; C9-C10-S11-C12 -3°", "relative_energy_kcal_per_mol": 0.12}
{"conformer": "5", "shape": "C1-C2-C3-C4 -64°; C2-C3-C4-C5 121°; C4-C5-C6-C7 19°; C9-C10-S11-C12 176°", "relative_energy_kcal_per_mol": 0.14}

CCC/C=C\c1cccc(SC)c1

{"conformer": "1", "shape": "C1-C2-C3-C4 178°; C2-C3-C4-C5 107°; C4-C5-C6-C7 143°; C9-C10-S11-C12 179°", "relative_energy_kcal_per_mol": 0.00}
{"conformer": "2", "shape": "C1-C2-C3-C4 179°; C2-C3-C4-C5 107°; C4-C5-C6-C7 142°; C9-C10-S11-C12 2°", "relative_energy_kcal_per_mol": 0.40}
{"conformer": "3", "shape": "C1-C2-C3-C4 66°; C2-C3-C4-C5 -127°; C4-C5-C6-C7 138°; C9-C10-S11-C12 -179°", "relative_energy_kcal_per_mol": 0.61}
{"conformer": "4", "shape": "C1-C2-C3-C4 -178°; C2-C3-C4-C5 -138°; C4-C5-C6-C7 143°; C9-C10-S11-C12 1°", "relative_energy_kcal_per_mol": 0.65}
{"conformer": "5", "shape": "C1-C2-C3-C4 177°; C2-C3-C4-C5 131°; C4-C5-C6-C7 -140°; C9-C10-S11-C12 -113°", "relative_energy_kcal_per_mol": 1.64}

CCC/C=C/c1cccc([N+](=O)[O-])c1

{"conformer": "1", "shape": "C1-C2-C3-C4 178°; C2-C3-C4-C5 117°; C4-C5-C6-C7 166°; C9-C10-N11-O12 179°", "relative_energy_kcal_per_mol": 0.00}
{"conformer": "2", "shape": "C1-C2-C3-C4 -65°; C2-C3-C4-C5 119°; C4-C5-C6-C7 169°; C9-C10-N11-O12 -1°", "relative_energy_kcal_per_mol": 0.00}
{"conformer": "3", "shape": "C1-C2-C3-C4 -65°; C2-C3-C4-C5 118°; C4-C5-C6-C7 -166°; C9-C10-N11-O12 2°", "relative_energy_kcal_per_mol": 0.03}
{"conformer": "4", "shape": "C1-C2-C3-C4 179°; C2-C3-C4-C5 118°; C4-C5-C6-C7 10°; C9-C10-N11-O12 179°", "relative_energy_kcal_per_mol": 0.12}
{"conformer": "5", "shape": "C1-C2-C3-C4 -178°; C2-C3-C4-C5 -114°; C4-C5-C6-C7 19°; C9-C10-N11-O12 -1°", "relative_energy_kcal_per_mol": 0.17}